# Conformers, calculated (isolated molecules, atoms numbered as in the SMILES, hydrogens last, machine-learned potential, ±0.4 kJ/mol)

## CC(=O)NCOC(=S)Cc1ccccc1

conformer,shape,energy above the lowest (kJ/mol)
1,C1-C2-N4-C5 -166°; C2-N4-C5-O6 74°; N4-C5-O6-C7 68°; C5-O6-C7-S8 11°; O6-C7-C9-C10 81°,0.0
2,C1-C2-N4-C5 -174°; C2-N4-C5-O6 85°; N4-C5-O6-C7 73°; C5-O6-C7-S8 -2°; O6-C7-C9-C10 -82°,5.5
3,C1-C2-N4-C5 16°; C2-N4-C5-O6 71°; N4-C5-O6-C7 -165°; C5-O6-C7-S8 -9°; O6-C7-C9-C10 -69°,13.7
4,C1-C2-N4-C5 -174°; C2-N4-C5-O6 85°; N4-C5-O6-C7 178°; C5-O6-C7-S8 0°; O6-C7-C9-C10 76°,14.7
5,C1-C2-N4-C5 176°; C2-N4-C5-O6 -77°; N4-C5-O6-C7 -180°; C5-O6-C7-S8 8°; O6-C7-C9-C10 88°,15.6

## CC(=O)OCC(=S)OC[SiH3]

conformer,shape,energy above the lowest (kJ/mol)
1,C1-C2-O4-C5 -174°; C2-O4-C5-C6 80°; O4-C5-C6-S7 2°; C5-C6-O8-C9 -180°; C6-O8-C9-Si10 -180°,0.0
2,C1-C2-O4-C5 178°; C2-O4-C5-C6 -67°; O4-C5-C6-S7 167°; C5-C6-O8-C9 176°; C6-O8-C9-Si10 -88°,1.2
3,C1-C2-O4-C5 -174°; C2-O4-C5-C6 80°; O4-C5-C6-S7 2°; C5-C6-O8-C9 -179°; C6-O8-C9-Si10 87°,1.9
4,C1-C2-O4-C5 178°; C2-O4-C5-C6 -71°; O4-C5-C6-S7 171°; C5-C6-O8-C9 -180°; C6-O8-C9-Si10 91°,3.6
5,C1-C2-O4-C5 -180°; C2-O4-C5-C6 165°; O4-C5-C6-S7 135°; C5-C6-O8-C9 -179°; C6-O8-C9-Si10 -178°,8.7